Calculated conformers (isolated molecules, atoms numbered as in the SMILES, hydrogens last, ±0.004 eV)

C=C[C@H]1S[C@]2(C)NCN[C@@]2(/C=N\O)C[C@@H]1N:

conformer	shape	energy above the lowest (eV)
1	C1-C2-C3-S4 113°; N9-C10-C11-N12 60°; C11-N12-O13-H29 -179°; C14-C15-N16-H33 -179°; hydrogen bond N9-H···O13 2.17 Å	0.000
2	C1-C2-C3-S4 -139°; N9-C10-C11-N12 59°; C11-N12-O13-H29 -179°; C14-C15-N16-H33 41°; C2 on C3 axial; C6 on C5 axial; N7 on C5 equatorial; N9 on C10 equatorial; C11 on C10 axial; N16 on C15 axial; hydrogen bond N9-H···O13 2.17 Å	0.068
3	C1-C2-C3-S4 99°; N9-C10-C11-N12 60°; C11-N12-O13-H29 -179°; C14-C15-N16-H33 -62°; hydrogen bond N9-H···O13 2.16 Å	0.100
4	C1-C2-C3-S4 -101°; N9-C10-C11-N12 60°; C11-N12-O13-H29 -179°; C14-C15-N16-H33 -176°; hydrogen bond N9-H···O13 2.17 Å	0.124
5	C1-C2-C3-S4 -137°; N9-C10-C11-N12 54°; C11-N12-O13-H29 -179°; C14-C15-N16-H33 46°; C2 on C3 axial; C6 on C5 axial; N7 on C5 equatorial; N9 on C10 equatorial; C11 on C10 axial; N16 on C15 axial; hydrogen bond N9-H···O13 2.08 Å	0.144

O=CN1CCO[C@H](Br)C1:

conformer	shape	energy above the lowest (eV)
1	O1-C2-N3-C4 -9°	0.000
2	O1-C2-N3-C4 -166°	0.193
3	O1-C2-N3-C4 -10°	0.230

CS(=O)(=O)c1cc(C(N)=O)oc1C(=O)O:

conformer	shape	energy above the lowest (eV)
1	C1-S2-C5-C6 -93°; C6-C7-C8-N9 -180°; C7-C8-N9-H20 179°; O11-C12-C13-O14 10°; C12-C13-O15-H22 6°; hydrogen bond O15-H···O4 1.70 Å	0.000
2	C1-S2-C5-C6 119°; C6-C7-C8-N9 179°; C7-C8-N9-H20 -3°; O11-C12-C13-O14 -166°; C12-C13-O15-H22 -180°	0.055
3	C1-S2-C5-C6 -113°; C6-C7-C8-N9 -178°; C7-C8-N9-H20 3°; O11-C12-C13-O14 -13°; C12-C13-O15-H22 176°	0.089
4	C1-S2-C5-C6 -120°; C6-C7-C8-N9 -12°; C7-C8-N9-H20 -19°; O11-C12-C13-O14 166°; C12-C13-O15-H22 179°	0.176

C[S@](=O)/C=C/C=C/C=C/OC(F)(F)F:

conformer	shape	energy above the lowest (eV)
1	C1-S2-C4-C5 119°; C4-C5-C6-C7 -180°; C6-C7-C8-C9 -179°; C8-C9-O10-C11 -168°; C9-O10-C11-F12 179°	0.000
2	C1-S2-C4-C5 118°; C4-C5-C6-C7 179°; C6-C7-C8-C9 180°; C8-C9-O10-C11 1°; C9-O10-C11-F12 179°	0.051
3	C1-S2-C4-C5 -119°; C4-C5-C6-C7 -179°; C6-C7-C8-C9 -179°; C8-C9-O10-C11 -167°; C9-O10-C11-F12 180°	0.073
4	C1-S2-C4-C5 -122°; C4-C5-C6-C7 -180°; C6-C7-C8-C9 -180°; C8-C9-O10-C11 1°; C9-O10-C11-F12 -61°	0.124
5	C1-S2-C4-C5 119°; C4-C5-C6-C7 -180°; C6-C7-C8-C9 -34°; C8-C9-O10-C11 170°; C9-O10-C11-F12 60°	0.130

C[S@](=O)/C=C/C=C/C=C\OC(F)(F)F:

conformer	shape	energy above the lowest (eV)
1	C1-S2-C4-C5 118°; C4-C5-C6-C7 179°; C6-C7-C8-C9 180°; C8-C9-O10-C11 178°; C9-O10-C11-F12 -180°	0.000
2	C1-S2-C4-C5 -122°; C4-C5-C6-C7 -179°; C6-C7-C8-C9 -179°; C8-C9-O10-C11 176°; C9-O10-C11-F12 180°	0.065
3	C1-S2-C4-C5 119°; C4-C5-C6-C7 180°; C6-C7-C8-C9 0°; C8-C9-O10-C11 -178°; C9-O10-C11-F12 -60°	0.093
4	C1-S2-C4-C5 118°; C4-C5-C6-C7 23°; C6-C7-C8-C9 -180°; C8-C9-O10-C11 174°; C9-O10-C11-F12 60°	0.121
5	C1-S2-C4-C5 -120°; C4-C5-C6-C7 -22°; C6-C7-C8-C9 -180°; C8-C9-O10-C11 -179°; C9-O10-C11-F12 -60°	0.190

C[S@](=O)\C=C/C=C/C=C/OC(F)(F)F:

conformer	shape	energy above the lowest (eV)
1	C1-S2-C4-C5 123°; C4-C5-C6-C7 -180°; C6-C7-C8-C9 -180°; C8-C9-O10-C11 176°; C9-O10-C11-F12 -60°	0.000
2	C1-S2-C4-C5 121°; C4-C5-C6-C7 -179°; C6-C7-C8-C9 -179°; C8-C9-O10-C11 -177°; C9-O10-C11-F12 -180°	0.000
3	C1-S2-C4-C5 -117°; C4-C5-C6-C7 177°; C6-C7-C8-C9 179°; C8-C9-O10-C11 175°; C9-O10-C11-F12 -60°	0.016
4	C1-S2-C4-C5 121°; C4-C5-C6-C7 -179°; C6-C7-C8-C9 -180°; C8-C9-O10-C11 0°; C9-O10-C11-F12 -61°	0.056
5	C1-S2-C4-C5 -115°; C4-C5-C6-C7 177°; C6-C7-C8-C9 179°; C8-C9-O10-C11 -2°; C9-O10-C11-F12 -179°	0.070